Acidities, calculated (isolated molecules, 298.15 K, ±0.03 eV)

CC(=O)c1nnnn1C:

ion formed: atom | deprotonation enthalpy (eV)
- [CH2-]C(=O)c1nnnn1C: C | 15.084

COC(=O)COc1cccc(C(=O)O)c1:

- COC(=O)COc1cccc(C(=O)[O-])c1: O | 14.635
- COC(=O)[CH-]Oc1cccc(C(=O)O)c1: C | 15.551

CN(C)c1cccc2ccc(CN)cc12:

- CN(C)c1cccc2ccc(C[NH-])cc12: N | 16.826